Geometry (computed, gas phase, Å, at the energy minimum)

41
C14H25NS
H -3.215 3.525 -0.761
C 0.487 1.402 0.510
C -0.448 -3.200 -1.815
H 1.692 0.548 -2.025
C 0.027 -1.127 0.417
H -0.945 4.232 -0.204
H -0.009 1.752 -0.399
H 0.850 1.633 3.290
C -0.334 0.223 1.064
H 1.371 3.314 3.143
C 0.722 -2.229 -1.783
N 0.556 2.577 1.384
C 1.720 -0.035 -1.103
H -1.440 -2.201 1.587
C -0.126 -4.449 -2.618
H -0.196 0.143 2.145
H 0.730 -4.968 -2.185
H 2.602 -0.676 -1.166
H 0.122 -4.181 -3.645
C 0.461 -0.923 -1.035
H 2.328 0.372 0.929
H -0.971 -5.136 -2.634
C -1.486 3.552 0.446
H -1.394 2.421 2.252
H -1.397 0.420 0.898
C 1.305 2.367 2.610
H -0.364 -0.406 -1.543
H 2.317 2.041 2.381
C -2.720 3.164 0.130
H -3.270 2.480 0.763
H -0.606 3.995 2.322
H 1.007 -1.988 -2.813
H -1.324 -2.705 -2.245
H 1.576 -2.738 -1.325
C 1.862 0.905 0.097
S -0.892 -3.711 -0.133
H 2.505 1.751 -0.147
H -2.033 -1.620 0.034
C -0.763 3.122 1.683
H 0.863 -1.582 0.957
C -1.170 -2.062 0.539

Structure: C=CCN(C)[C@H]1CC[C@H]2C[C@@H](C)SC[C@@H]2C1

41
C14H25NS
C 0.036 0.943 -0.837
H 3.621 2.108 -4.224
C -0.827 -0.035 -0.039
S 0.176 2.645 -3.040
H -1.052 -0.900 -0.672
H 0.112 0.384 1.831
H 1.185 -0.560 -1.820
H 1.711 -1.474 1.788
H 1.038 -2.047 0.267
C -1.981 -0.627 2.788
H -1.557 0.322 3.128
C -1.451 -2.551 1.470
C 2.080 -0.183 0.084
H -1.893 -3.199 2.224
H 2.322 0.682 0.711
C 2.295 1.263 -1.955
H 2.511 2.142 -1.339
C -3.789 -1.655 4.175
C -0.120 -0.506 1.235
C 2.690 2.639 -4.027
H -0.917 0.534 -2.727
H 2.274 2.970 -4.977
H -1.781 0.439 0.206
H -0.654 -3.102 0.978
N -0.917 -1.363 2.117
H 0.228 1.830 -0.219
C 1.387 0.312 -1.182
H -4.123 -2.181 5.058
H -4.543 -1.358 3.457
H 2.920 3.520 -3.428
H -2.822 -0.390 2.116
C -2.503 -1.377 3.975
C 1.723 1.732 -3.285
H 3.029 -0.655 -0.178
H -1.756 -1.692 4.695
C 1.210 -1.154 0.874
H 3.249 0.761 -2.148
C -0.709 1.395 -2.085
H -1.665 1.847 -1.819
H 1.492 0.861 -3.905
H -2.230 -2.324 0.728

Structure: C=CCN(C)[C@H]1CC[C@@H]2C[C@H](C)SC[C@H]2C1

48
C16H26N3O2P
N 3.128 -1.945 0.874
H -3.201 -2.294 -1.685
H 2.460 -3.870 0.435
C -2.935 2.307 1.432
N -0.550 -2.388 2.472
C -2.372 -1.591 -1.605
H 4.080 -2.282 0.863
H 1.479 -2.385 2.373
C 0.808 -2.501 0.492
H -2.333 3.841 -0.961
C 2.930 2.360 -1.383
H -0.758 3.651 0.440
C -1.964 -1.411 -0.146
O 0.023 -3.591 -1.502
H 0.992 3.702 0.256
H 3.525 -0.584 -0.705
H -1.761 -2.369 0.322
C 1.427 1.208 -0.020
H 3.122 1.463 -1.975
H -0.563 -4.236 0.322
P -2.718 1.480 -0.199
O 2.547 2.019 -0.057
H -2.184 2.646 -2.262
H -0.049 3.639 -1.163
N 0.689 -2.828 1.916
H -2.809 -1.010 0.412
H -0.509 -1.404 2.723
H -2.696 -0.641 -2.029
H 2.377 -2.761 -0.954
H 3.606 0.086 0.922
H -3.772 3.073 -1.640
H -1.543 -1.971 -2.198
C -2.732 2.912 -1.359
H 3.840 2.948 -1.305
H -3.914 2.787 1.438
C 3.062 -0.617 0.294
C -0.768 -0.492 0.000
C -0.010 -3.510 -0.298
H 2.156 2.951 -1.877
H -2.936 1.540 2.206
C 0.531 -1.023 0.179
C 0.157 1.774 -0.092
H -0.700 -2.922 3.316
H -2.176 3.048 1.676
C 2.262 -2.842 0.133
C 0.075 3.276 -0.142
C -0.956 0.910 -0.100
C 1.632 -0.156 0.159

Structure: CCc1c(P(C)C)c(C)c(OC)c2c1[C@](C=O)(NN)CNC2